Effects of one substituent, computed (isolated molecules, 298.15 K, from a machine-learned potential, ±2 kJ/mol):

Bond dissociation enthalpy

substituent     molecule                 product                          bond dissociation enthalpy (kJ/mol)
isopropyl       CC(C)c1ccc(N)nn1         CC(C)c1c[c]c(N)nn1 + [H]         461
ethyl           CCc1ccc(N)nn1            CCc1c[c]c(N)nn1 + [H]            462
phenyl          Nc1ccc(-c2ccccc2)nn1     Nc1[c]cc(-c2ccccc2)nn1 + [H]     463
methylthio      CSc1ccc(N)nn1            CSc1c[c]c(N)nn1 + [H]            464
methoxy         COc1ccc(N)nn1            COc1c[c]c(N)nn1 + [H]            464
fluoro          Nc1ccc(F)nn1             Nc1[c]cc(F)nn1 + [H]             466
methylsulfonyl  CS(=O)(=O)c1ccc(N)nn1    CS(=O)(=O)c1c[c]c(N)nn1 + [H]    467
nitro           Nc1ccc([N+](=O)[O-])nn1  Nc1[c]cc([N+](=O)[O-])nn1 + [H]  468

substituent     molecule            product                   bond dissociation enthalpy (kJ/mol)
mercapto        CC(C)NC(=O)NS       CC(C)N[C]=O + [NH]S       329
methylsulfinyl  CC(C)NC(=O)NS(C)=O  CC(C)N[C]=O + CS([NH])=O  341
cyclopropyl     CC(C)NC(=O)NC1CC1   CC(C)N[C]=O + [NH]C1CC1   374
ethyl           CCNC(=O)NC(C)C      CC[NH] + CC(C)N[C]=O      391
allyl           C=CCNC(=O)NC(C)C    C=CC[NH] + CC(C)N[C]=O    392
cyanomethyl     CC(C)NC(=O)NCC#N    CC(C)N[C]=O + N#CC[NH]    394
H               CC(C)NC(N)=O        CC(C)N[C]=O + [NH2]       403
dihydroxyboryl  CC(C)NC(=O)NB(O)O   CC(C)N[C]=O + [NH]B(O)O   467

Proton affinity

substituent        molecule                 product                      proton affinity (kJ/mol)
trifluoromethyl    O=C(Cc1ccco1)CC(F)(F)F   [OH+]=C(Cc1ccco1)CC(F)(F)F   811
4-pyridyl          O=C(Cc1ccncc1)Cc1ccco1   [OH+]=C(Cc1ccncc1)Cc1ccco1   841
H                  CC(=O)Cc1ccco1           CC(=[OH+])Cc1ccco1           848
phenoxy            O=C(COc1ccccc1)Cc1ccco1  [OH+]=C(COc1ccccc1)Cc1ccco1  851
methyl             CCC(=O)Cc1ccco1          CCC(=[OH+])Cc1ccco1          852
hydroxymethyl      O=C(CCO)Cc1ccco1         OCCC(=[OH+])Cc1ccco1         869
dimethylphosphino  CP(C)CC(=O)Cc1ccco1      CP(C)CC(=[OH+])Cc1ccco1      877